Calculated bonds broken and formed (isolated molecules, 298.15 K, bond dissociation enthalpies in kJ/mol, from a machine-learned potential, ±3 kJ/mol)

FC(F)(F)c1ccc(C2C=CC=C2)cc1 + chloromethane, CCl -> methane, C + FC(F)(F)c1ccc(C2(Cl)C=CC=C2)cc1; broken H-C in FC(F)(F)c1ccc(C2C=CC=C2)cc1 308.4, C-Cl in chloromethane, CCl 349.7; formed H-C in methane, C 438.0, C-Cl in FC(F)(F)c1ccc(C2(Cl)C=CC=C2)cc1 227.1; ΔH 658.1 - 665.1 = -7.0 kJ/mol

N#Cc1ccc(C2C=CC=C2)cc1 + chlorine, ClCl -> N#Cc1ccc(C2C=CC=C2)cc1Cl + hydrogen chloride, Cl; broken C-H in N#Cc1ccc(C2C=CC=C2)cc1 478.2, Cl-Cl in chlorine, ClCl 242.0; formed C-Cl in N#Cc1ccc(C2C=CC=C2)cc1Cl 403.9, H-Cl in hydrogen chloride, Cl 431.1; ΔH 720.2 - 835.0 = -114.8 kJ/mol